Conformers (computed, gas phase, atoms numbered as in the SMILES, hydrogens last, ±0.1 kcal/mol)

C[S@](=O)CC(=C=O)c1ccco1

| conformer | shape | relative energy (kcal/mol) |
| --- | --- | --- |
| 1 | C1-S2-C4-C5 60°; S2-C4-C5-C6 66°; C4-C5-C8-C9 -3° | 0.00 |
| 2 | C1-S2-C4-C5 -71°; S2-C4-C5-C6 107°; C4-C5-C8-C9 1° | 0.60 |
| 3 | C1-S2-C4-C5 176°; S2-C4-C5-C6 -90°; C4-C5-C8-C9 -3° | 0.97 |
| 4 | C1-S2-C4-C5 53°; S2-C4-C5-C6 -104°; C4-C5-C8-C9 -22° | 1.01 |
| 5 | C1-S2-C4-C5 -66°; S2-C4-C5-C6 -77°; C4-C5-C8-C9 6° | 1.09 |

CS[C@H]1CCC(=O)[C@H](Cl)C1

| conformer | shape | relative energy (kcal/mol) |
| --- | --- | --- |
| 1 | C1-S2-C3-C4 167° | 0.00 |
| 2 | C1-S2-C3-C4 -60° | 0.61 |
| 3 | C1-S2-C3-C4 70° | 1.19 |
| 4 | C1-S2-C3-C4 179° | 4.20 |
| 5 | C1-S2-C3-C4 167° | 4.43 |

CN(C)CCCCC(=O)O

| conformer | shape | relative energy (kcal/mol) |
| --- | --- | --- |
| 1 | C1-N2-C4-C5 -63°; N2-C4-C5-C6 -54°; C4-C5-C6-C7 178°; C5-C6-C7-C8 -70°; C6-C7-C8-O9 -11° | 0.00 |
| 2 | C1-N2-C4-C5 -173°; N2-C4-C5-C6 49°; C4-C5-C6-C7 54°; C5-C6-C7-C8 64°; C6-C7-C8-O9 16° | 0.38 |
| 3 | C1-N2-C4-C5 169°; N2-C4-C5-C6 -65°; C4-C5-C6-C7 79°; C5-C6-C7-C8 -114°; C6-C7-C8-O9 -109°; hydrogen bond O10-H···N2 1.72 Å | 0.44 |
| 4 | C1-N2-C4-C5 -171°; N2-C4-C5-C6 49°; C4-C5-C6-C7 53°; C5-C6-C7-C8 56°; C6-C7-C8-O9 -107° | 0.45 |
| 5 | C1-N2-C4-C5 -170°; N2-C4-C5-C6 57°; C4-C5-C6-C7 178°; C5-C6-C7-C8 -178°; C6-C7-C8-O9 8° | 1.10 |

C1CNCC[C@H]2CC[C@H]2C1

| conformer | shape | relative energy (kcal/mol) |
| --- | --- | --- |
| 1 | differs in other angles | 0.00 |
| 2 | differs in other angles | 0.80 |
| 3 | differs in other angles | 4.22 |
| 4 | differs in other angles | 5.41 |